**Calculated heats of reaction (gas phase, 298.15 K, ±0.8 kcal/mol)**

{"reaction": "COc1cc2cc(Cl)cc(O)c2[nH]1 + Cl ⇌ COc1cc2cccc(O)c2[nH]1 + ClCl", "type": "reverse of the chlorination of the aromatic ring", "delta_h_kcal_per_mol": 29.5, "gibbs_energy_of_reaction_kcal_per_mol": 29.1, "log10_k": -21.3}
{"reaction": "CCS(C)(=O)=O + CN(C=O)CS(C)(=O)=O ⇌ CN(CS(C)(=O)=O)C(=O)CS(C)(=O)=O + C", "type": "reverse of the exchange of groups with methane", "delta_h_kcal_per_mol": -5.9, "gibbs_energy_of_reaction_kcal_per_mol": -2.6, "log10_k": 1.9}